Bonds broken and formed, calculated (gas phase, 298.15 K, bond dissociation enthalpies in kJ/mol, from a machine-learned potential, ±2 kJ/mol):

CC(=O)OCCC(C)OC(C)=O + [H][H] -> CC=O + CC(=O)OC(C)CCO; broken C-O in CC(=O)OCCC(C)OC(C)=O 424.5, H-H in [H][H] 435.4; formed C-H in CC=O 372.9, O-H in CC(=O)OC(C)CCO 451.0; ΔH 859.9 - 823.9 = 36.0 kJ/mol